Relaxed molecules: calculated positions (Å); atoms in the order of the SMILES, hydrogens last

CO[P@](=O)(O)OCc1ccncc1

Bonds of each atom but hydrogen, with their lengths:
C1: O2 1.436, H14 1.088, H15 1.088, H16 1.084
O2: C1 1.436, P3 1.566
P3: O2 1.566, O4 1.460, O5 1.577, O6 1.574
O4: P3 1.460
O5: P3 1.577, H17 0.961
O6: P3 1.574, C7 1.443
C7: O6 1.443, C8 1.499, H18 1.088, H19 1.087
C8: C7 1.499, C9 1.393, C13 1.389
C9: C8 1.393, C10 1.388, H20 1.082
C10: C9 1.388, N11 1.337, H21 1.083
N11: C10 1.337, C12 1.334
C12: N11 1.334, C13 1.390, H22 1.084
C13: C8 1.389, C12 1.390, H23 1.082

Double bond: P3=O4
Aromatic bonds: C8:C9, C8:C13, C9:C10, C10:N11, N11:C12, C12:C13

Angles: C1–O2–P3 117°, O2–P3–O4 117°, O2–P3–O5 102°, O2–P3–O6 102°, O4–P3–O5 115°, O4–P3–O6 115°, O5–P3–O6 104°, P3–O6–C7 120°, O6–C7–C8 110°, C7–C8–C9 121°, C7–C8–C13 121°, C9–C8–C13 118°, C8–C9–C10 119°, C9–C10–N11 124°, C10–N11–C12 117°, N11–C12–C13 124°, C8–C13–C12 119°

C1: at (0.801, 0.354, -2.784)
O2: at (1.952, -0.333, -2.269)
P3: at (2.204, -0.264, -0.725)
O4: at (2.299, 1.063, -0.124)
O5: at (3.498, -1.152, -0.567)
O6: at (1.047, -1.172, -0.163)
C7: at (0.577, -0.981, 1.188)
C8: at (-0.746, -0.276, 1.168)
C9: at (-0.820, 1.095, 0.931)
C10: at (-2.071, 1.696, 0.898)
N11: at (-3.221, 1.040, 1.082)
C12: at (-3.136, -0.272, 1.310)
C13: at (-1.934, -0.969, 1.360)
H14: at (0.851, 1.410, -2.529)
H15: at (-0.107, -0.086, -2.378)
H16: at (0.827, 0.227, -3.860)
H17: at (4.270, -0.604, -0.402)
H18: at (1.309, -0.406, 1.752)
H19: at (0.484, -1.975, 1.618)
H20: at (0.081, 1.671, 0.768)
H21: at (-2.158, 2.760, 0.718)
H22: at (-4.076, -0.791, 1.459)
H23: at (-1.931, -2.035, 1.546)

O=C(/C=C\C1CC1)CO

Bonds of each atom but hydrogen, with their lengths:
O1: C2 1.220
C2: O1 1.220, C3 1.468, C8 1.515
C3: C2 1.468, C4 1.346, H10 1.083
C4: C3 1.346, C5 1.461, H11 1.086
C5: C4 1.461, C6 1.516, C7 1.516, H12 1.077
C6: C5 1.516, C7 1.490, H13 1.080, H14 1.077
C7: C5 1.516, C6 1.490, H15 1.080, H16 1.080
C8: C2 1.515, O9 1.395, H17 1.096, H18 1.096
O9: C8 1.395, H19 0.967

Double bonds: O1=C2, C3=C4

Angles: O1–C2–C3 125°, O1–C2–C8 119°, C3–C2–C8 116°, C2–C3–C4 126°, C3–C4–C5 128°, C4–C5–C6 117°, C4–C5–C7 117°, C6–C5–C7 59°, C5–C6–C7 61°, C5–C7–C6 61°, C2–C8–O9 111°

O1: at (-1.370, -0.561, -1.203)
C2: at (-1.361, -0.958, -0.049)
C3: at (-0.368, -0.592, 0.968)
C4: at (0.688, 0.223, 0.787)
C5: at (1.089, 0.923, -0.431)
C6: at (2.575, 1.127, -0.653)
C7: at (1.727, 2.288, -0.260)
C8: at (-2.451, -1.908, 0.402)
O9: at (-3.337, -2.193, -0.637)
H10: at (-0.516, -1.031, 1.947)
H11: at (1.332, 0.393, 1.645)
H12: at (0.476, 0.772, -1.303)
H13: at (3.245, 0.716, 0.087)
H14: at (2.922, 1.067, -1.671)
H15: at (1.820, 2.665, 0.748)
H16: at (1.488, 3.030, -1.007)
H17: at (-2.975, -1.448, 1.248)
H18: at (-1.976, -2.822, 0.775)
H19: at (-3.006, -1.691, -1.394)

CC[C@H]1C[C@H]1/C=C\SC

Bonds of each atom but hydrogen, with their lengths:
C1: C2 1.524, H10 1.091, H11 1.090, H12 1.088
C2: C1 1.524, C3 1.506, H13 1.092, H14 1.091
C3: C2 1.506, C4 1.497, C5 1.519, H15 1.083
C4: C3 1.497, C5 1.509, H16 1.081, H17 1.079
C5: C3 1.519, C4 1.509, C6 1.473, H18 1.083
C6: C5 1.473, C7 1.341, H19 1.083
C7: C6 1.341, S8 1.750, H20 1.083
S8: C7 1.750, C9 1.802
C9: S8 1.802, H21 1.087, H22 1.087, H23 1.086

Double bond: C6=C7

Angles: C1–C2–C3 112°, C2–C3–C4 121°, C2–C3–C5 120°, C4–C3–C5 60°, C3–C4–C5 61°, C3–C5–C4 59°, C3–C5–C6 121°, C4–C5–C6 120°, C5–C6–C7 124°, C6–C7–S8 123°, C7–S8–C9 100°

C1: at (-0.927, -1.901, -1.514)
C2: at (-0.162, -2.370, -0.282)
C3: at (-0.575, -1.616, 0.954)
C4: at (0.366, -1.432, 2.103)
C5: at (0.006, -0.243, 1.247)
C6: at (1.015, 0.354, 0.355)
C7: at (0.847, 1.507, -0.308)
S8: at (-0.645, 2.421, -0.288)
C9: at (-0.015, 4.031, -0.796)
H10: at (-0.757, -0.838, -1.689)
H11: at (-1.999, -2.048, -1.380)
H12: at (-0.623, -2.449, -2.404)
H13: at (-0.330, -3.437, -0.123)
H14: at (0.910, -2.247, -0.442)
H15: at (-1.622, -1.719, 1.213)
H16: at (1.366, -1.826, 1.984)
H17: at (-0.022, -1.471, 3.109)
H18: at (-0.689, 0.469, 1.674)
H19: at (1.955, -0.167, 0.223)
H20: at (1.631, 1.900, -0.943)
H21: at (0.693, 4.418, -0.067)
H22: at (-0.872, 4.697, -0.852)
H23: at (0.450, 3.969, -1.776)

C=C[C@H](S/C=C\c1ccccc1)S(C)(=O)=O

Bonds of each atom but hydrogen, with their lengths:
C1: C2 1.331, H17 1.080, H18 1.081
C2: C1 1.331, C3 1.502, H19 1.082
C3: C2 1.502, S4 1.802, S13 1.814, H20 1.094
S4: C3 1.802, C5 1.752
C5: S4 1.752, C6 1.341, H21 1.080
C6: C5 1.341, C7 1.464, H22 1.083
C7: C6 1.464, C8 1.402, C12 1.398
C8: C7 1.402, C9 1.388, H23 1.082
C9: C8 1.388, C10 1.392, H24 1.080
C10: C9 1.392, C11 1.389, H25 1.080
C11: C10 1.389, C12 1.391, H26 1.082
C12: C7 1.398, C11 1.391, H27 1.080
S13: C3 1.814, C14 1.764, O15 1.433, O16 1.436
C14: S13 1.764, H28 1.088, H29 1.086, H30 1.086
O15: S13 1.433
O16: S13 1.436

Double bonds: C1=C2, C5=C6, S13=O15, S13=O16
Aromatic bonds: C7:C8, C7:C12, C8:C9, C9:C10, C10:C11, C11:C12

Angles: C1–C2–C3 126°, C2–C3–S4 113°, C2–C3–S13 109°, S4–C3–S13 113°, C3–S4–C5 100°, S4–C5–C6 125°, C5–C6–C7 128°, C6–C7–C8 119°, C6–C7–C12 123°, C8–C7–C12 118°, C7–C8–C9 121°, C8–C9–C10 120°, C9–C10–C11 120°, C10–C11–C12 120°, C7–C12–C11 121°, C3–S13–C14 105°, C3–S13–O15 108°, C3–S13–O16 106°, C14–S13–O15 109°, C14–S13–O16 109°, O15–S13–O16 120°

C1: at (-1.909, 0.781, 3.345)
C2: at (-1.828, -0.530, 3.129)
C3: at (-0.958, -1.198, 2.103)
S4: at (0.020, -0.022, 1.151)
C5: at (1.194, -1.102, 0.427)
C6: at (1.972, -0.810, -0.626)
C7: at (2.009, 0.427, -1.409)
C8: at (2.326, 0.349, -2.772)
C9: at (2.346, 1.487, -3.566)
C10: at (2.067, 2.732, -3.009)
C11: at (1.780, 2.827, -1.653)
C12: at (1.754, 1.686, -0.858)
S13: at (-1.976, -2.282, 1.064)
C14: at (-2.974, -1.181, 0.114)
O15: at (-1.099, -2.986, 0.176)
O16: at (-2.827, -3.019, 1.955)
H17: at (-2.570, 1.163, 4.109)
H18: at (-1.320, 1.499, 2.792)
H19: at (-2.432, -1.219, 3.704)
H20: at (-0.295, -1.922, 2.586)
H21: at (1.251, -2.082, 0.878)
H22: at (2.620, -1.608, -0.968)
H23: at (2.544, -0.617, -3.207)
H24: at (2.580, 1.403, -4.617)
H25: at (2.085, 3.619, -3.625)
H26: at (1.585, 3.793, -1.207)
H27: at (1.570, 1.786, 0.202)
H28: at (-3.602, -1.828, -0.495)
H29: at (-3.580, -0.581, 0.787)
H30: at (-2.332, -0.566, -0.509)

NCC[SiH2]O

Bonds of each atom but hydrogen, with their lengths:
N1: C2 1.473, H6 1.011, H7 1.014
C2: N1 1.473, C3 1.528, H8 1.091, H9 1.095
C3: C2 1.528, Si4 1.875, H10 1.094, H11 1.094
Si4: C3 1.875, O5 1.634, H12 1.482, H13 1.475
O5: Si4 1.634, H14 0.971

Angles: N1–C2–C3 110°, C2–C3–Si4 112°, C3–Si4–O5 109°

N1: at (1.357, 0.131, -0.925)
C2: at (1.097, -0.084, 0.509)
C3: at (-0.275, -0.728, 0.701)
Si4: at (-1.667, 0.377, 0.102)
O5: at (-1.361, 0.854, -1.431)
H6: at (2.230, 0.625, -1.052)
H7: at (1.466, -0.765, -1.386)
H8: at (1.118, 0.894, 0.993)
H9: at (1.874, -0.692, 0.983)
H10: at (-0.305, -1.687, 0.176)
H11: at (-0.427, -0.952, 1.761)
H12: at (-1.741, 1.533, 1.026)
H13: at (-2.962, -0.328, 0.138)
H14: at (-0.405, 0.821, -1.596)

N#CC/C=C/C=C\C=C/c1ccco1

Bonds of each atom but hydrogen, with their lengths:
N1: C2 1.156
C2: N1 1.156, C3 1.462
C3: C2 1.462, C4 1.503, H15 1.092, H16 1.092
C4: C3 1.503, C5 1.340, H17 1.084
C5: C4 1.340, C6 1.449, H18 1.083
C6: C5 1.449, C7 1.354, H19 1.084
C7: C6 1.354, C8 1.445, H20 1.079
C8: C7 1.445, C9 1.352, H21 1.082
C9: C8 1.352, C10 1.439, H22 1.083
C10: C9 1.439, C11 1.368, O14 1.366
C11: C10 1.368, C12 1.427, H23 1.076
C12: C11 1.427, C13 1.355, H24 1.074
C13: C12 1.355, O14 1.359, H25 1.074
O14: C10 1.366, C13 1.359

Double bonds: C4=C5, C6=C7, C8=C9
Triple bond: N1#C2
Aromatic bonds: C10:C11, C10:O14, C11:C12, C12:C13, C13:O14

Angles: N1–C2–C3 179°, C2–C3–C4 113°, C3–C4–C5 125°, C4–C5–C6 123°, C5–C6–C7 126°, C6–C7–C8 125°, C7–C8–C9 127°, C8–C9–C10 130°, C9–C10–C11 129°, C9–C10–O14 121°, C11–C10–O14 109°, C10–C11–C12 107°, C11–C12–C13 106°, C12–C13–O14 111°, C10–O14–C13 107°

N1: at (1.384, -4.241, 2.563)
C2: at (1.023, -4.534, 1.505)
C3: at (0.562, -4.872, 0.159)
C4: at (0.146, -3.669, -0.641)
C5: at (0.175, -2.403, -0.204)
C6: at (-0.245, -1.285, -1.024)
C7: at (-0.247, 0.018, -0.657)
C8: at (0.174, 0.516, 0.633)
C9: at (0.193, 1.805, 1.040)
C10: at (-0.188, 3.003, 0.339)
C11: at (-0.166, 4.303, 0.763)
C12: at (-0.644, 5.097, -0.322)
C13: at (-0.921, 4.228, -1.324)
O14: at (-0.650, 2.951, -0.945)
H15: at (-0.269, -5.574, 0.251)
H16: at (1.365, -5.409, -0.350)
H17: at (-0.201, -3.885, -1.645)
H18: at (0.524, -2.209, 0.803)
H19: at (-0.587, -1.530, -2.023)
H20: at (-0.589, 0.742, -1.380)
H21: at (0.516, -0.211, 1.358)
H22: at (0.545, 2.005, 2.044)
H23: at (0.155, 4.639, 1.733)
H24: at (-0.763, 6.164, -0.354)
H25: at (-1.295, 4.349, -2.323)